# Computed electron affinities of radicals (gas phase, 298.15 K, ±0.5 kcal/mol)

| radical | anion | electron affinity (kcal/mol) |
| --- | --- | --- |
| C=C(C)[C]1COC1=O | C=C(C)[C-]1COC1=O | 45.9 |
| C[CH]C(=O)CCl | C[CH-]C(=O)CCl | 46.3 |
| CCC(=O)[CH]Cl | CCC(=O)[CH-]Cl | 46.3 |
| [CH2]C(=O)NCOC1CS1 | [CH2-]C(=O)NCOC1CS1 | 43.9 |
| CC(=O)[N]COC1CS1 | CC(=O)[N-]COC1CS1 | 72.4 |
| C=Cc1nc([S])cs1 | C=Cc1nc([S-])cs1 | 56.0 |
| CC(C)C[C](O)C#N | CC(C)C[C-](O)C#N | 25.4 |
| CC(C)CC([O])C#N | CC(C)CC([O-])C#N | 66.5 |